Enthalpies of isomers of C6H10O2 (computed, gas phase, 298.15 K, ±0.8 kJ/mol)

{"isomer": "C1OC[C@@H]2CC[C@@H]2O1", "enthalpy_above_the_lowest_of_these_kj_per_mol": 0}
{"isomer": "C1OC[C@@H]2CC[C@H]2O1", "enthalpy_above_the_lowest_of_these_kj_per_mol": 44}